Calculated geometry (gas phase, Å, at the energy minimum)

37
C11H18N4O4
O -0.264 0.850 2.486
H 0.913 -1.960 1.129
H 0.240 -0.065 -1.964
N -0.843 -2.177 -1.230
H -0.963 1.463 -3.549
H -1.009 3.251 -1.300
N -1.607 -3.062 -0.577
H 0.598 2.543 -1.204
C -0.195 0.137 -0.976
O 0.869 0.403 -0.068
O -1.019 1.255 -0.992
N 0.231 3.022 -3.889
H 1.353 4.511 -3.874
H -2.490 0.763 1.146
O 0.914 4.021 -3.175
C -0.392 2.257 -3.083
C -1.869 -1.195 0.557
C -2.309 -0.211 1.598
N 3.113 0.012 0.557
C -2.240 -2.521 0.488
H -2.905 -3.100 1.106
C -0.997 -1.045 -0.550
C -0.409 2.389 -1.590
C -1.328 -0.035 2.760
H -0.953 -1.019 3.066
C 1.980 -0.494 -0.184
C 2.792 -0.850 1.720
H -1.675 -4.000 -0.925
H 2.413 -2.570 0.384
H 0.114 0.648 1.619
H 2.218 -0.349 2.500
C 1.907 -1.694 0.780
H -3.258 -0.562 2.011
H -1.859 0.395 3.609
H 3.118 1.012 0.704
H 2.151 -0.680 -1.246
H 3.660 -1.341 2.153
SMILES: OCCc1c[nH]nc1[C@@H](OC/C=N\O)O[C@@H]1CCN1

37
C11H18N4O4
H -1.464 -3.194 2.336
C -1.679 -3.318 1.285
H 0.646 3.798 1.335
C 3.125 0.452 -2.346
H 1.120 -0.168 1.307
O 1.699 3.360 -0.339
H -3.129 2.672 1.711
N -2.746 0.659 2.285
N -2.606 -4.142 0.997
H -3.497 -4.831 -0.491
O 0.407 -0.170 -0.623
C -0.895 -2.526 0.290
H 3.298 1.383 -2.879
H 2.033 -1.409 -0.725
O 0.169 -1.859 0.963
N -1.836 -0.294 2.048
C 1.687 -0.447 -1.113
C -2.486 1.813 1.626
C -1.332 1.613 0.903
H 1.158 2.123 1.218
C -0.592 2.581 0.038
H -0.402 2.126 -0.931
H -1.549 -1.821 -0.224
H -3.521 0.452 2.885
N 2.678 0.639 -0.936
C -0.975 0.274 1.210
H -0.477 -3.190 -0.467
H -1.193 3.475 -0.131
O -2.794 -4.185 -0.401
H 1.858 -1.209 -3.216
H 2.058 2.530 -0.693
C 0.765 2.967 0.641
H 1.033 0.358 -3.003
C 1.812 -0.300 -2.627
H 3.389 0.462 -0.238
C 0.237 -0.484 0.744
H 4.001 -0.190 -2.438
SMILES: OCCc1c[nH]nc1[C@@H](OC/C=N\O)O[C@H]1CCN1

40
C15H17BBrNO4S
O -1.818 -0.600 3.010
C 1.078 -3.670 -1.114
H 2.963 -4.455 -1.780
C -0.889 -1.046 2.039
C -2.408 2.061 0.407
H -0.613 3.226 2.781
B 2.112 2.195 0.287
H -1.847 -2.922 1.607
H 0.098 4.084 -1.921
C 1.981 -4.788 -1.460
C -0.186 -1.563 -1.042
O 2.863 2.540 1.373
C -0.686 -0.214 -1.168
H 1.760 0.827 -1.066
H -0.068 -1.534 2.565
H -1.304 2.241 -2.518
C 0.176 -3.631 -0.081
S 1.051 -2.221 -2.035
H 0.046 -4.448 0.616
H 1.290 2.836 -2.302
C -0.917 2.907 1.802
Br 1.293 -5.850 -2.960
H -3.386 1.671 0.186
N -0.064 0.732 -1.756
C -0.656 2.088 -1.657
H 2.074 -5.481 -0.632
H -0.465 -0.200 1.491
C -0.561 -2.421 -0.027
O 2.388 1.031 -0.354
H -1.623 -0.032 -0.640
C -1.524 -2.038 1.059
H -2.160 0.253 2.733
C 0.493 3.116 -1.614
H -2.422 -1.582 0.637
H 1.290 4.211 0.113
H 3.512 1.863 1.576
C -1.296 2.322 -0.318
C -0.332 2.878 0.582
C 0.954 3.202 -0.130
O -2.197 2.411 1.712
SMILES: OCCc1cc(CBr)sc1/C=N/[C@@H]1C[C@H](B(O)O)c2cocc21